Distorted molecules: computed positions (Å) and forces (kcal/mol/Å, ±0.2); atoms in the order of the SMILES, hydrogens last

COC(=O)CNC(=O)COP(=O)(OC)OC

Energy above the relaxed shape: 12.6 kcal/mol

atom,x (Å),y (Å),z (Å),Fx (kcal/mol/Å),Fy (kcal/mol/Å),Fz (kcal/mol/Å)
C1,-3.490,-3.461,1.201,-77.1,-29.3,6.9
O2,-3.694,-2.076,0.887,-3.7,-4.4,1.0
C3,-2.574,-1.379,0.691,1.3,0.4,-0.1
O4,-1.463,-1.839,0.770,0.1,-0.5,0.0
C5,-2.898,0.066,0.375,0.1,0.3,0.2
N6,-1.715,0.845,0.165,-0.1,-0.4,0.4
C7,-1.319,1.173,-1.086,0.0,-0.3,-0.5
O8,-1.987,1.004,-2.089,0.2,0.1,0.1
C9,0.053,1.808,-1.192,-0.3,-0.4,0.1
O10,0.708,1.829,0.079,0.2,-0.1,-0.1
P11,2.203,1.345,0.234,0.2,0.5,0.2
O12,2.632,1.327,1.622,-0.1,0.0,-0.3
O13,2.306,-0.033,-0.525,-0.2,-0.4,0.0
C14,1.947,-1.236,0.185,0.1,0.4,0.1
O15,2.951,2.304,-0.759,0.2,-0.1,0.0
C16,4.380,2.200,-0.852,-0.2,-0.3,-0.2
H17,-4.680,-3.968,1.322,87.2,36.7,-8.7
H18,-2.933,-3.556,2.128,-3.8,-1.3,1.4
H19,-2.943,-3.950,0.400,-3.9,-1.6,-0.7
H20,-3.504,0.469,1.185,0.1,0.0,0.0
H21,-3.492,0.099,-0.537,-0.3,0.0,-0.2
H22,-1.031,0.927,0.898,-0.1,0.1,0.0
H23,-0.059,2.830,-1.547,0.0,0.3,-0.2
H24,0.623,1.237,-1.922,0.0,0.2,0.2
H25,0.867,-1.300,0.298,-0.3,0.0,0.1
H26,2.429,-1.244,1.159,0.1,0.0,0.2
H27,2.304,-2.061,-0.421,0.1,-0.3,-0.3
H28,4.705,3.014,-1.489,-0.1,0.1,0.0
H29,4.823,2.295,0.137,0.0,0.0,0.1
H30,4.653,1.246,-1.297,-0.1,0.3,0.2

C#CCC/C(F)=N\O

Energy above the relaxed shape: 6.5 kcal/mol

atom,x (Å),y (Å),z (Å),Fx (kcal/mol/Å),Fy (kcal/mol/Å),Fz (kcal/mol/Å)
C1,1.862,-1.044,-2.478,-42.3,2.1,47.4
C2,1.049,-1.007,-1.572,30.0,3.4,-37.3
C3,0.080,-0.905,-0.512,19.4,-24.1,39.2
C4,-0.303,0.515,-0.175,-26.3,24.4,-19.9
C5,-1.326,0.589,0.923,24.0,-20.8,-81.0
F6,-2.517,0.229,0.506,-27.1,-6.8,0.6
N7,-1.186,0.861,2.105,-9.0,18.9,71.2
O8,0.115,1.233,2.397,11.8,12.8,50.0
H9,2.563,-1.091,-3.230,21.8,-1.7,-24.0
H10,-0.774,-1.509,-0.752,-14.0,-3.0,-4.2
H11,0.526,-1.395,0.395,-8.0,9.8,-14.5
H12,-0.776,0.946,-1.102,11.1,-3.0,21.8
H13,0.539,1.121,0.117,7.7,0.1,-2.4
H14,0.065,1.471,3.374,0.9,-12.2,-46.9

COP(=O)(OC)OCCc1ccccc1

Energy above the relaxed shape: 17.7 kcal/mol

atom,x (Å),y (Å),z (Å),Fx (kcal/mol/Å),Fy (kcal/mol/Å),Fz (kcal/mol/Å)
C1,-1.434,1.070,1.272,-51.9,-8.3,6.0
O2,-0.208,1.298,1.881,35.0,17.2,14.0
P3,0.945,0.273,1.635,-4.4,-45.7,60.0
O4,0.523,-1.134,1.796,6.8,18.3,1.4
O5,2.097,0.749,2.650,-27.2,3.5,-26.4
C6,1.880,0.496,4.029,79.9,-11.4,12.3
O7,1.515,0.572,0.263,20.9,27.8,-32.2
C8,2.091,-0.438,-0.571,-5.6,38.4,-30.0
C9,1.489,-0.249,-1.962,-8.2,-53.2,24.6
C10,-0.005,-0.366,-1.984,-18.3,-6.1,11.3
C11,-0.767,0.652,-2.592,8.6,-18.6,8.3
C12,-2.146,0.571,-2.583,-44.6,18.0,-14.6
C13,-2.861,-0.484,-1.961,106.7,24.0,-14.3
C14,-2.080,-1.465,-1.371,-8.8,-25.4,16.4
C15,-0.676,-1.456,-1.351,-25.3,65.4,-40.7
H16,-1.363,1.188,0.203,0.4,1.6,-9.9
H17,-1.761,0.018,1.488,0.0,24.6,-2.8
H18,-2.151,1.846,1.673,16.8,-25.2,-9.0
H19,1.092,1.026,4.456,-31.4,22.3,9.0
H20,2.862,0.782,4.539,-33.0,-3.2,-14.4
H21,1.787,-0.558,4.193,-9.1,-13.6,0.9
H22,1.845,-1.362,-0.158,-5.2,-37.2,13.2
H23,3.161,-0.287,-0.625,5.0,0.2,5.3
H24,1.813,0.631,-2.395,12.7,46.0,-16.1
H25,1.907,-1.043,-2.566,4.6,-8.6,-6.9
H26,-0.260,1.484,-3.074,-3.0,-2.7,2.1
H27,-2.738,1.368,-3.112,16.1,-18.9,15.0
H28,-3.871,-0.515,-1.974,-67.4,-3.1,0.4
H29,-2.623,-2.285,-0.884,10.6,5.0,-3.0
H30,-0.137,-2.193,-0.866,19.6,-31.1,20.1

O=C[C@H]1C[C@@H]1/C=C\Br

Energy above the relaxed shape: 8.5 kcal/mol

atom,x (Å),y (Å),z (Å),Fx (kcal/mol/Å),Fy (kcal/mol/Å),Fz (kcal/mol/Å)
O1,2.065,1.968,0.346,98.9,-30.9,1.9
C2,0.920,2.057,0.194,-109.6,109.0,33.3
C3,-0.044,1.163,-0.379,-2.6,-32.4,-15.6
C4,0.532,0.214,-1.397,-3.0,-6.5,-3.1
C5,0.225,-0.304,-0.034,0.0,-4.4,-2.5
C6,-0.934,-1.180,0.162,0.0,0.3,-0.5
C7,-1.081,-2.108,1.104,-0.5,-0.9,0.5
Br8,0.217,-2.481,2.417,0.0,0.1,0.0
H9,0.412,3.081,0.596,13.2,-38.8,-16.4
H10,-1.077,1.461,-0.479,3.8,4.8,2.7
H11,-0.116,-0.083,-2.208,0.5,-0.4,0.3
H12,1.573,0.368,-1.638,-0.2,0.1,-0.5
H13,1.071,-0.452,0.622,-0.8,-0.3,0.2
H14,-1.760,-1.067,-0.534,-0.1,0.0,0.0
H15,-1.959,-2.728,1.191,0.5,0.4,-0.1

C=C[C@H](N)OC/C=C/[S@](C)=O

Energy above the relaxed shape: 118.9 kcal/mol

atom,x (Å),y (Å),z (Å),Fx (kcal/mol/Å),Fy (kcal/mol/Å),Fz (kcal/mol/Å)
C1,2.297,2.908,-1.842,-55.4,4.7,102.9
C2,1.759,2.086,-0.684,109.4,53.8,-155.9
C3,2.063,0.628,-0.678,-100.1,16.8,-47.6
N4,2.378,0.144,-2.013,-98.4,10.5,-46.9
O5,0.757,0.081,0.027,110.3,-16.4,4.4
C6,-0.342,0.381,-0.668,-67.5,-134.8,123.2
C7,-1.612,-0.198,0.217,182.7,46.3,6.3
C8,-1.187,-0.614,1.395,-107.3,-17.7,10.2
S9,-2.665,-1.033,2.399,-13.8,10.4,0.5
C10,-2.218,-2.814,2.631,-72.7,29.2,-5.9
O11,-3.900,-0.861,1.513,42.1,-18.6,23.1
H12,2.923,2.607,-2.672,-9.5,-17.6,3.7
H13,2.107,4.059,-1.846,5.5,-52.0,7.5
H14,1.516,2.587,0.183,-24.5,20.2,36.2
H15,2.863,0.314,-0.135,42.1,-18.1,53.9
H16,1.358,0.416,-2.805,92.3,-29.0,73.8
H17,2.454,-0.884,-1.954,-6.2,15.7,-7.6
H18,-0.406,1.302,-0.829,-25.9,178.9,-38.1
H19,-0.545,-0.210,-1.420,-1.9,-61.5,-113.9
H20,-2.500,-0.034,-0.182,-94.8,3.1,-26.8
H21,-0.260,-0.620,1.874,30.0,0.8,4.7
H22,-2.475,-3.176,1.660,27.4,-15.2,-23.2
H23,-1.241,-2.761,3.051,13.4,-17.6,1.3
H24,-3.062,-3.260,3.194,22.7,8.3,14.2

CC/C=C/C=C/NC(C)=O

Energy above the relaxed shape: 45.7 kcal/mol

atom,x (Å),y (Å),z (Å),Fx (kcal/mol/Å),Fy (kcal/mol/Å),Fz (kcal/mol/Å)
C1,-0.922,3.023,3.300,0.6,0.4,-0.5
C2,-0.468,1.565,3.282,0.2,-0.4,0.1
C3,-0.828,0.881,2.002,0.2,-0.2,-0.8
C4,0.058,0.358,1.142,1.7,0.0,0.4
C5,-0.302,-0.281,-0.107,-4.4,-2.3,-5.2
C6,0.609,-0.794,-0.946,16.1,1.8,5.3
N7,0.288,-1.408,-2.152,-107.2,21.9,27.0
C8,1.002,-1.941,-3.042,320.7,10.8,58.2
C9,0.703,-2.596,-4.233,-55.7,-25.9,-52.0
O10,2.427,-1.876,-2.741,-146.2,-9.5,-36.4
H11,-0.425,3.588,2.513,-0.3,0.0,0.1
H12,-1.996,3.096,3.137,-0.6,0.0,0.0
H13,-0.695,3.493,4.256,0.1,-0.2,0.0
H14,-0.934,1.038,4.119,0.0,-0.2,-0.3
H15,0.611,1.506,3.431,0.0,0.0,0.1
H16,-1.885,0.834,1.755,-0.5,0.0,-0.1
H17,1.116,0.407,1.379,0.0,-0.1,-0.2
H18,-1.357,-0.334,-0.357,-0.2,0.1,0.4
H19,1.670,-0.767,-0.748,0.0,-1.5,-2.6
H20,-0.677,-1.481,-2.416,-18.0,9.2,14.5
H21,-0.330,-2.324,-4.448,-8.4,-9.1,-16.7
H22,1.335,-2.324,-5.073,2.4,4.5,8.0
H23,0.762,-3.675,-4.101,-0.6,0.7,0.8